Conformers, calculated (isolated molecules, atoms numbered as in the SMILES, hydrogens last, from a machine-learned potential, ±0.004 eV):

N#CC[C@H]1CC[C@H](OC(F)(F)F)C1

{"conformer": "1", "shape": "C2-C3-C4-C5 -57°; C6-C7-O8-C9 100°; C7-O8-C9-F10 -177°", "energy_above_the_lowest_ev": 0.000}
{"conformer": "2", "shape": "C2-C3-C4-C5 -60°; C6-C7-O8-C9 149°; C7-O8-C9-F10 177°", "energy_above_the_lowest_ev": 0.003}
{"conformer": "3", "shape": "C2-C3-C4-C5 -60°; C6-C7-O8-C9 154°; C7-O8-C9-F10 175°", "energy_above_the_lowest_ev": 0.041}
{"conformer": "4", "shape": "C2-C3-C4-C5 62°; C6-C7-O8-C9 95°; C7-O8-C9-F10 -55°", "energy_above_the_lowest_ev": 0.044}
{"conformer": "5", "shape": "C2-C3-C4-C5 -179°; C6-C7-O8-C9 99°; C7-O8-C9-F10 64°", "energy_above_the_lowest_ev": 0.045}

N#CC[C@H]1CC[C@H](S)C1

{"conformer": "1", "shape": "C2-C3-C4-C5 -57°; C6-C7-S8-H18 57°", "energy_above_the_lowest_ev": 0.000}
{"conformer": "2", "shape": "C2-C3-C4-C5 -57°; C6-C7-S8-H18 -49°", "energy_above_the_lowest_ev": 0.027}
{"conformer": "3", "shape": "C2-C3-C4-C5 -61°; C6-C7-S8-H18 175°", "energy_above_the_lowest_ev": 0.031}
{"conformer": "4", "shape": "C2-C3-C4-C5 62°; C6-C7-S8-H18 -180°", "energy_above_the_lowest_ev": 0.035}
{"conformer": "5", "shape": "C2-C3-C4-C5 -179°; C6-C7-S8-H18 -173°", "energy_above_the_lowest_ev": 0.036}